Relaxed molecules: computed positions (Å); atoms in no particular order

atom x y z
O1 1.864 -1.455 2.119
O2 0.000 1.925 -1.850
H3 2.100 0.886 1.326
H4 0.783 1.631 2.254
C5 0.783 -1.395 1.582
H6 -2.430 -0.757 -2.584
C7 1.038 1.123 1.331
H8 0.159 -2.288 1.433
O9 0.761 2.036 0.246
C10 0.254 1.385 -0.808
C11 0.193 -0.111 1.055
H12 0.923 -0.608 -0.936
C13 0.078 -0.089 -0.470
N14 -1.569 -0.382 -2.229
H15 -1.172 0.452 -2.634
C16 -1.193 -0.750 -0.990
O17 -1.759 -1.589 -0.314
H18 -0.813 -0.014 1.468

Bonds of each atom but hydrogen, with their lengths:
O1: C5 1.209
O2: C10 1.201
C5: O1 1.209, H8 1.100, C11 1.508
C7: H3 1.088, H4 1.084, O9 1.445, C11 1.521
O9: C7 1.445, C10 1.339
C10: O2 1.201, O9 1.339, C13 1.522
C11: C5 1.508, C7 1.521, C13 1.529, H18 1.092
C13: C10 1.522, C11 1.529, H12 1.096, C16 1.524
N14: H6 1.004, H15 1.009, C16 1.346
C16: C13 1.524, N14 1.346, O17 1.217
O17: C16 1.217

Double bonds: O1=C5, O2=C10, C16=O17

SMILES: NC(=O)[C@H]1C(=O)OC[C@@H]1C=O

Atoms in the order of the SMILES: N14, C16, O17, C13, C10, O2, O9, C7, C11, C5, O1

---

atom x y z
C1 -1.548 0.569 0.336
C2 -1.411 0.860 -1.132
H3 -0.931 -1.979 2.596
C4 -0.772 -0.948 2.285
C5 0.461 0.985 -2.924
H6 1.178 1.694 -3.310
O7 -1.992 1.353 1.145
H8 -0.286 0.659 -3.633
O9 -1.046 -1.745 0.041
H10 2.739 -1.056 1.931
H11 1.960 0.028 -1.588
H12 0.953 -0.348 3.526
H13 -1.771 0.003 -1.701
H14 -2.029 1.729 -1.352
H15 0.504 1.914 -0.923
C16 0.927 -0.012 -1.898
H17 0.490 -0.998 -1.924
H18 1.460 -1.570 0.711
C19 -1.106 -0.820 0.821
C20 0.672 -0.558 2.501
O21 1.208 0.370 1.551
H22 -1.417 -0.283 2.857
C23 1.722 -0.970 1.574
C24 0.035 1.124 -1.491

Bonds of each atom but hydrogen, with their lengths:
C1: C2 1.503, O7 1.211, C19 1.536
C2: C1 1.503, H13 1.090, H14 1.089, C24 1.513
C4: H3 1.089, C19 1.507, C20 1.511, H22 1.089
C5: H6 1.080, H8 1.080, C16 1.505, C24 1.501
O7: C1 1.211
O9: C19 1.211
C16: C5 1.505, H11 1.079, H17 1.079, C24 1.501
C19: C1 1.536, C4 1.507, O9 1.211
C20: C4 1.511, H12 1.083, O21 1.432, C23 1.460
O21: C20 1.432, C23 1.435
C23: H10 1.081, H18 1.083, C20 1.460, O21 1.435
C24: C2 1.513, C5 1.501, H15 1.080, C16 1.501

Double bonds: C1=O7, O9=C19

SMILES: O=C(CC1CC1)C(=O)C[C@H]1CO1

Atoms in the order of the SMILES: O7, C1, C2, C24, C5, C16, C19, O9, C4, C20, C23, O21